## Isomers, calculated (gas phase, 298.15 K, ±1 kJ/mol)

### C6H7Cl2FO

isomer: ΔH relative to the lowest isomer listed (kJ/mol)
F[C@H]1CCO[C@]2(Cl)[C@H]1[C@H]2Cl: 0
F[C@H]1CCO[C@]2(Cl)[C@H]1[C@@H]2Cl: 5
F[C@H]1CCO[C@]2(Cl)[C@@H]1[C@@H]2Cl: 137

### C14H18F3N

NC[C@@H]1CC[C@@H](c2ccc(C(F)(F)F)cc2)CC1: 0
NC[C@@H]1CC[C@H](c2ccc(C(F)(F)F)cc2)CC1: 6